Reaction enthalpies from bond strengths (calculated, gas phase, 298.15 K, bond dissociation enthalpies in kJ/mol, from a machine-learned potential, ±2 kJ/mol)

O=C1OCCC1Cl + Cl → ClCl + O=C1CCCO1: ΔH 108.3 kJ/mol
  broken: Cl-C in O=C1OCCC1Cl 318.2, Cl-H in Cl 431.1
  formed: Cl-Cl in ClCl 242.0, C-H in O=C1CCCO1 399.0

CC1CC(=O)N(CO)C1 + Cl → O=C1CC(Cl)CN1CO + C: ΔH 18.9 kJ/mol
  broken: C-C in CC1CC(=O)N(CO)C1 369.8, Cl-H in Cl 431.1
  formed: C-Cl in O=C1CC(Cl)CN1CO 344.0, C-H in C 438.0

NCN1CC(N)CC1=O + Br → NBr + NCN1CCCC1=O: ΔH 91.2 kJ/mol
  broken: N-C in NCN1CC(N)CC1=O 355.2, Br-H in Br 364.7
  formed: N-Br in NBr 217.8, C-H in NCN1CCCC1=O 410.9